## Conformers, calculated (gas phase, atoms numbered as in the SMILES, hydrogens last, ±0.1 kcal/mol)

### c1ccc2c3c(ccc2c1)CSCN3

| conformer | shape | energy above the lowest (kcal/mol) |
| --- | --- | --- |
| 1 | differs in other angles | 0.00 |
| 2 | differs in other angles | 4.76 |

### O=C[C@H](NC(=O)c1ccccc1)C1CC1

| conformer | shape | energy above the lowest (kcal/mol) |
| --- | --- | --- |
| 1 | O1-C2-C3-N4 3°; C2-C3-N4-C5 146°; C3-N4-C5-O6 8°; N4-C5-C7-C8 161°; C2-C3-C13-C14 -86° | 0.00 |
| 2 | O1-C2-C3-N4 3°; C2-C3-N4-C5 145°; C3-N4-C5-O6 9°; N4-C5-C7-C8 -19°; C2-C3-C13-C14 149° | 0.64 |
| 3 | O1-C2-C3-N4 4°; C2-C3-N4-C5 144°; C3-N4-C5-O6 12°; N4-C5-C7-C8 22°; C2-C3-C13-C14 153° | 0.98 |
| 4 | O1-C2-C3-N4 6°; C2-C3-N4-C5 158°; C3-N4-C5-O6 4°; N4-C5-C7-C8 161°; C2-C3-C13-C14 42° | 2.30 |
| 5 | O1-C2-C3-N4 137°; C2-C3-N4-C5 84°; C3-N4-C5-O6 -7°; N4-C5-C7-C8 19°; C2-C3-C13-C14 -161° | 3.40 |

### CC(=O)Oc1cccnc1[Si](C)(C)C

| conformer | shape | energy above the lowest (kcal/mol) |
| --- | --- | --- |
| 1 | C1-C2-O4-C5 -179°; C2-O4-C5-C6 -62°; N9-C10-Si11-C12 2° | 0.00 |
| 2 | C1-C2-O4-C5 178°; C2-O4-C5-C6 60°; N9-C10-Si11-C12 0° | 0.03 |
| 3 | C1-C2-O4-C5 -2°; C2-O4-C5-C6 -82°; N9-C10-Si11-C12 1° | 3.86 |

### O[C@H](c1ccc2ccccc2c1)[C@@H](c1cccnc1)c1cc[nH]c1

| conformer | shape | energy above the lowest (kcal/mol) |
| --- | --- | --- |
| 1 | H25-O1-C2-C3 170°; O1-C2-C3-C4 -42°; O1-C2-C13-C14 179°; C2-C13-C14-C15 -93°; C2-C13-C20-C21 -44° | 0.00 |
| 2 | H25-O1-C2-C3 82°; O1-C2-C3-C4 169°; O1-C2-C13-C14 -74°; C2-C13-C14-C15 26°; C2-C13-C20-C21 -91° | 0.44 |
| 3 | H25-O1-C2-C3 169°; O1-C2-C3-C4 147°; O1-C2-C13-C14 180°; C2-C13-C14-C15 83°; C2-C13-C20-C21 -44° | 0.47 |
| 4 | H25-O1-C2-C3 83°; O1-C2-C3-C4 -22°; O1-C2-C13-C14 -72°; C2-C13-C14-C15 18°; C2-C13-C20-C21 -88° | 1.24 |
| 5 | H25-O1-C2-C3 177°; O1-C2-C3-C4 71°; O1-C2-C13-C14 178°; C2-C13-C14-C15 34°; C2-C13-C20-C21 -76° | 2.80 |

### COCc1ccc(-c2ccc(N)cc2)[nH]1

| conformer | shape | energy above the lowest (kcal/mol) |
| --- | --- | --- |
| 1 | C1-O2-C3-C4 67°; O2-C3-C4-C5 -130°; C6-C7-C8-C9 24°; C10-C11-N12-H25 155° | 0.00 |
| 2 | C1-O2-C3-C4 -176°; O2-C3-C4-C5 -140°; C6-C7-C8-C9 -153°; C10-C11-N12-H25 155° | 0.95 |
| 3 | C1-O2-C3-C4 -178°; O2-C3-C4-C5 -180°; C6-C7-C8-C9 151°; C10-C11-N12-H25 -156° | 1.61 |
| 4 | C1-O2-C3-C4 -61°; O2-C3-C4-C5 -76°; C6-C7-C8-C9 -28°; C10-C11-N12-H25 27° | 1.98 |
| 5 | C1-O2-C3-C4 -61°; O2-C3-C4-C5 -74°; C6-C7-C8-C9 29°; C10-C11-N12-H25 27° | 2.05 |

### C=C/C=C(/C(=O)c1ccco1)c1ccccc1

| conformer | shape | energy above the lowest (kcal/mol) |
| --- | --- | --- |
| 1 | C1-C2-C3-C4 176°; C3-C4-C5-O6 -24°; C4-C5-C7-C8 -10°; C3-C4-C12-C13 -57° | 0.00 |
| 2 | C1-C2-C3-C4 176°; C3-C4-C5-O6 -30°; C4-C5-C7-C8 170°; C3-C4-C12-C13 -54° | 0.16 |
| 3 | C1-C2-C3-C4 178°; C3-C4-C5-O6 -144°; C4-C5-C7-C8 -170°; C3-C4-C12-C13 121° | 0.67 |
| 4 | C1-C2-C3-C4 178°; C3-C4-C5-O6 -137°; C4-C5-C7-C8 18°; C3-C4-C12-C13 -58° | 0.85 |